## Calculated conformers of C=CCC[C@@H](N=O)N(C)C (isolated molecules, atoms numbered as in the SMILES, hydrogens last, machine-learned potential, ±0.1 kcal/mol)

conformer,shape,ΔE (kcal/mol)
1,C1-C2-C3-C4 119°; C2-C3-C4-C5 179°; C3-C4-C5-N6 -178°; C4-C5-N6-O7 -95°; C4-C5-N8-C9 176°,0.00
2,C1-C2-C3-C4 116°; C2-C3-C4-C5 177°; C3-C4-C5-N6 72°; C4-C5-N6-O7 -117°; C4-C5-N8-C9 177°,0.45
3,C1-C2-C3-C4 114°; C2-C3-C4-C5 -62°; C3-C4-C5-N6 179°; C4-C5-N6-O7 -13°; C4-C5-N8-C9 162°,0.61
4,C1-C2-C3-C4 4°; C2-C3-C4-C5 72°; C3-C4-C5-N6 84°; C4-C5-N6-O7 -99°; C4-C5-N8-C9 177°,0.61
5,C1-C2-C3-C4 108°; C2-C3-C4-C5 61°; C3-C4-C5-N6 69°; C4-C5-N6-O7 -105°; C4-C5-N8-C9 177°,1.03